**Proton affinities (computed, gas phase, 298.15 K, machine-learned potential, ±0.5 kcal/mol)**

CC(C)C(CCN)CCC(=O)O

ion formed,atom,proton affinity (kcal/mol)
CC(C)C(CC[NH3+])CCC(=O)O,N,234.1

NCNc1cccc(-c2ccccc2)c1

ion formed,atom,proton affinity (kcal/mol)
NC[NH2+]c1cccc(-c2ccccc2)c1,N,223.8
[NH3+]CNc1cccc(-c2ccccc2)c1,N,220.6

NCOc1ccnnc1

ion formed,atom,proton affinity (kcal/mol)
NCOc1cc[nH+]nc1,N,229.2
NCOc1ccn[nH+]c1,N,224.9
[NH3+]COc1ccnnc1,N,200.2